Distorted molecules: calculated forces (eV/Å, ±0.009) and positions (Å); atoms in the order of the SMILES, hydrogens last

## CP(C)N[C@H](C#N)C(=O)O

Energy above the relaxed shape: 9.41 eV

| atom | Fx (eV/Å) | Fy (eV/Å) | Fz (eV/Å) | x (Å) | y (Å) | z (Å) |
| --- | --- | --- | --- | --- | --- | --- |
| C1 | -4.29 | 6.19 | 7.71 | -1.12 | 0.75 | 2.19 |
| P2 | 2.23 | -7.19 | 2.99 | -0.63 | -0.48 | 1.25 |
| C3 | 3.36 | 11.65 | -28.68 | 1.24 | -0.68 | 2.29 |
| N4 | -2.09 | -5.29 | -7.03 | -0.50 | 0.37 | -0.04 |
| C5 | -3.10 | 5.21 | 1.70 | -0.25 | -0.54 | -1.39 |
| C6 | 0.49 | -1.18 | -0.85 | 0.98 | -1.20 | -1.37 |
| N7 | 1.12 | -0.36 | 0.19 | 1.83 | -1.92 | -1.66 |
| C8 | 5.61 | 4.33 | 10.25 | -0.38 | 0.47 | -2.62 |
| O9 | -2.65 | -3.48 | -3.05 | 0.13 | 1.62 | -2.33 |
| O10 | -2.21 | -3.86 | -1.90 | -0.63 | -0.15 | -3.64 |
| H11 | 0.90 | 1.57 | -3.38 | -1.23 | 0.28 | 3.41 |
| H12 | 2.95 | -0.74 | -0.40 | -2.29 | 1.11 | 2.11 |
| H13 | -1.81 | -2.26 | 0.49 | -0.40 | 1.73 | 2.14 |
| H14 | -0.49 | 1.58 | 3.50 | 1.63 | -1.40 | 1.24 |
| H15 | 1.13 | 1.97 | 0.82 | 1.73 | 0.20 | 2.10 |
| H16 | -5.31 | -15.33 | 22.58 | 1.07 | -1.12 | 2.91 |
| H17 | 3.97 | 5.98 | -0.70 | 0.02 | 1.09 | -0.13 |
| H18 | -0.54 | -1.50 | 0.35 | -1.13 | -1.11 | -1.47 |
| H19 | 0.72 | 2.69 | -4.58 | -0.44 | 0.40 | -4.31 |

Bond to hydrogen, length, relaxed length, force on H away from its neighbour:
C1–H11 1.31 1.09 -3.78
C1–H12 1.23 1.09 -3.00
C1–H13 1.22 1.09 -2.91
C3–H14 1.33 1.09 -3.76
C3–H15 1.02 1.10 2.08
C3–H16 0.78 1.09 27.79
N4–H17 0.89 1.02 7.21
C5–H18 1.05 1.09 1.24
O10–H19 0.89 0.96 5.28

## CC(=O)CCOCCC(=O)O

Energy above the relaxed shape: 2.24 eV

| atom | Fx (eV/Å) | Fy (eV/Å) | Fz (eV/Å) | x (Å) | y (Å) | z (Å) |
| --- | --- | --- | --- | --- | --- | --- |
| C1 | -2.01 | -6.73 | 9.06 | 0.59 | 2.58 | 0.55 |
| C2 | 6.47 | 1.28 | 7.00 | -0.75 | 1.73 | 0.41 |
| O3 | -4.88 | -0.34 | -7.21 | -1.31 | 1.73 | -0.57 |
| C4 | 1.28 | -0.84 | 0.75 | -1.14 | 0.84 | 1.61 |
| C5 | -2.89 | 0.31 | -1.04 | -1.18 | -0.60 | 1.11 |
| O6 | 0.32 | 0.85 | 1.54 | 0.09 | -0.99 | 0.70 |
| C7 | -2.14 | -0.43 | -5.63 | 0.18 | -2.10 | -0.06 |
| C8 | 0.42 | -2.15 | 3.24 | 1.28 | -1.78 | -1.17 |
| C9 | -0.69 | 0.18 | -1.84 | 1.08 | -0.45 | -1.69 |
| O10 | -0.25 | 0.33 | 0.22 | 1.86 | 0.46 | -1.64 |
| O11 | -0.18 | 3.01 | -0.27 | -0.11 | -0.42 | -2.35 |
| H12 | -1.03 | 1.91 | -0.85 | 1.37 | 1.74 | 0.79 |
| H13 | 0.38 | -0.70 | -1.68 | 0.46 | 3.13 | 1.58 |
| H14 | 1.50 | 4.51 | -5.82 | 0.75 | 3.20 | -0.14 |
| H15 | -1.18 | 0.60 | -1.66 | -0.44 | 0.84 | 2.53 |
| H16 | -0.09 | -0.04 | 0.40 | -2.15 | 1.14 | 1.86 |
| H17 | 1.23 | 0.11 | 0.92 | -1.92 | -0.64 | 0.22 |
| H18 | 0.84 | 0.04 | 0.03 | -1.69 | -1.26 | 1.84 |
| H19 | 2.26 | 0.30 | 2.02 | -0.85 | -2.24 | -0.76 |
| H20 | 0.26 | -0.28 | 0.83 | 0.35 | -3.06 | 0.39 |
| H21 | 0.15 | -0.24 | -0.36 | 2.21 | -1.73 | -0.60 |
| H22 | -0.08 | 0.58 | -0.12 | 1.32 | -2.62 | -1.88 |
| H23 | 0.31 | -2.26 | 0.46 | -0.28 | 0.57 | -2.58 |

Bond to hydrogen, length, relaxed length, force on H away from its neighbour:
C1–H12 1.17 1.09 -2.23
C1–H13 1.17 1.09 -1.84
C1–H14 0.94 1.09 7.49
C4–H15 1.16 1.09 -2.04
C4–H16 1.08 1.09 0.17
C5–H17 1.16 1.09 -1.50
C5–H18 1.11 1.10 -0.39
C7–H19 1.25 1.09 -3.02
C7–H20 1.07 1.09 0.64
C8–H21 1.09 1.09 -0.07
C8–H22 1.10 1.09 -0.37
O11–H23 1.03 0.97 -2.33